# Conformers (computed, gas phase, atoms numbered as in the SMILES, hydrogens last, ±0.004 eV)

## COc1c(C#N)cnc(C=O)c1Cl

{"conformer": "1", "shape": "C1-O2-C3-C4 -94°; N8-C9-C10-O11 178°", "delta_e_ev": 0.000}
{"conformer": "2", "shape": "C1-O2-C3-C4 -89°; N8-C9-C10-O11 4°", "delta_e_ev": 0.092}
{"conformer": "3", "shape": "C1-O2-C3-C4 -128°; N8-C9-C10-O11 -3°", "delta_e_ev": 0.131}

18
COc1c(C#N)cnc(C=O)c1Cl conformer 1, 0.000 eV
C -1.513 0.231 2.255
O -0.201 0.650 1.851
C 0.157 0.224 0.625
C 0.878 -0.962 0.475
C 1.166 -1.770 1.620
N 1.386 -2.446 2.534
C 1.299 -1.347 -0.800
N 1.036 -0.634 -1.883
C 0.335 0.502 -1.758
C 0.119 1.179 -3.077
O -0.511 2.190 -3.256
C -0.127 0.971 -0.524
Cl -1.009 2.426 -0.344
H -1.549 -0.854 2.342
H -1.683 0.685 3.224
H -2.259 0.582 1.543
H 1.864 -2.260 -0.931
H 0.611 0.630 -3.895

18
COc1c(C#N)cnc(C=O)c1Cl conformer 2, 0.092 eV
C 0.012 -0.342 -2.695
O 0.974 -0.460 -1.636
C 0.509 -0.083 -0.430
C 0.603 1.241 -0.005
C 1.138 2.237 -0.881
N 1.548 3.056 -1.589
C 0.163 1.574 1.282
N -0.346 0.691 2.123
C -0.448 -0.584 1.728
C -1.035 -1.539 2.729
O -1.459 -1.175 3.796
C -0.035 -1.010 0.464
Cl -0.171 -2.648 -0.048
H -0.279 0.700 -2.827
H -0.862 -0.955 -2.479
H 0.508 -0.703 -3.588
H 0.236 2.597 1.626
H -1.057 -2.595 2.430

18
COc1c(C#N)cnc(C=O)c1Cl conformer 3, 0.131 eV
C 1.327 1.323 -2.033
O 1.553 0.205 -1.156
C 0.631 -0.082 -0.230
C 1.057 -0.225 1.093
C 2.428 0.005 1.431
N 3.529 0.193 1.736
C 0.131 -0.576 2.079
N -1.153 -0.773 1.832
C -1.578 -0.656 0.570
C -3.045 -0.902 0.349
O -3.783 -1.239 1.238
C -0.724 -0.332 -0.488
Cl -1.289 -0.310 -2.119
H 0.570 1.987 -1.621
H 2.277 1.844 -2.098
H 1.020 0.972 -3.012
H 0.459 -0.685 3.104
H -3.411 -0.750 -0.675

## C=CC(=S)C[N+](=O)[O-]

{"conformer": "1", "shape": "C1-C2-C3-S4 173°; C2-C3-C5-N6 -63°; C3-C5-N6-O7 -46°", "delta_e_ev": 0.000}
{"conformer": "2", "shape": "C1-C2-C3-S4 -11°; C2-C3-C5-N6 -47°; C3-C5-N6-O7 -76°", "delta_e_ev": 0.057}

13
C=CC(=S)C[N+](=O)[O-] conformer 1, 0.000 eV
C 1.326 0.720 0.983
C 1.286 0.583 -0.350
C 0.082 0.274 -1.111
S 0.071 0.289 -2.737
C -1.185 -0.020 -0.348
N -1.035 -1.253 0.500
O -0.527 -2.225 -0.027
O -1.457 -1.199 1.645
H 0.456 0.596 1.613
H 2.254 0.964 1.479
H 2.181 0.720 -0.941
H -1.997 -0.231 -1.037
H -1.456 0.782 0.331

13
C=CC(=S)C[N+](=O)[O-] conformer 2, 0.057 eV
C -1.573 0.955 1.454
C -0.651 0.180 0.869
C -0.610 -0.087 -0.572
S -1.786 0.286 -1.631
C 0.614 -0.828 -1.062
N 1.859 -0.213 -0.498
O 2.226 0.836 -0.998
O 2.401 -0.786 0.436
H -2.349 1.429 0.869
H -1.554 1.124 2.519
H 0.133 -0.268 1.467
H 0.691 -0.770 -2.141
H 0.601 -1.857 -0.712